## Binding of pairs of molecules, computed (isolated molecules, best geometry found, against the relaxed molecules far apart, from a machine-learned potential, ±0.4 kJ/mol)

pair: binding energy (kJ/mol), closest contact
CSSCCO with c1cnc[nH]1: 25.8, O···H 1.99 Å
CNC(C)=O (N-methylacetamide) with CCl (chloromethane): 21.5, O···H 2.24 Å
[SiH3]C[SiH2]S with CN(C)C (trimethylamine): 27.2, H···N 2.04 Å
CC#CCCBr with CNC(C)=O (N-methylacetamide): 20.0, C···H 2.36 Å
C[SiH2]S with CC#N (acetonitrile): 20.8, H···N 2.67 Å
C=O (formaldehyde) with NC=O (formamide): 33.9, O···H 1.97 Å
CSCC(C)C with CBr (bromomethane): 16.4, H···H 2.78 Å
CCl (chloromethane) with CS(C)=O (dimethyl sulfoxide): 24.3, H···O 2.21 Å